Electron affinities of radicals (calculated, isolated molecules, 298.15 K, ±2 kJ/mol)

{"radical": "CC(C)(C)[CH]S(=O)(=O)NCC(=O)O", "anion": "CC(C)(C)[CH-]S(=O)(=O)NCC(=O)O", "electron_affinity_kj_per_mol": 251.9}
{"radical": "CC(C)(C)CS(=O)(=O)[N]CC(=O)O", "anion": "CC(C)(C)CS(=O)(=O)[N-]CC(=O)O", "electron_affinity_kj_per_mol": 369.0}
{"radical": "CC(C)(C)CS(=O)(=O)N[CH]C(=O)O", "anion": "CC(C)(C)CS(=O)(=O)N[CH-]C(=O)O", "electron_affinity_kj_per_mol": 216.5}
{"radical": "CC(C)(C)CS(=O)(=O)NCC([O])=O", "anion": "CC(C)(C)CS(=O)(=O)NCC(=O)[O-]", "electron_affinity_kj_per_mol": 418.7}